Computed isomers (gas phase, 298.15 K)

**C11H19ClN2O3 (±0.03 eV)**

{"isomer": "CO[C@](C)(CCl)N1C[C@@H](C(C)=O)[C@@H]1[C@H](N)C=O", "delta_h_relative_to_the_lowest_isomer_listed_ev": 0.621}
{"isomer": "CCO[C@H]1C[C@@](Cl)(/C=N/O)CC[C@H]1NC(C)=O", "delta_h_relative_to_the_lowest_isomer_listed_ev": 0.000}

**C6H11NOS (±0.008 eV)**

{"isomer": "CSC/C=C\\CC(N)=O", "delta_h_relative_to_the_lowest_isomer_listed_ev": 0.013}
{"isomer": "CSC/C=C/CC(N)=O", "delta_h_relative_to_the_lowest_isomer_listed_ev": 0.000}

**C13H15NO (±0.03 eV)**

{"isomer": "CN(C)c1cocc1Cc1ccccc1", "delta_h_relative_to_the_lowest_isomer_listed_ev": 1.460}
{"isomer": "O=C(CCc1ccccc1)/N=C/C1CC1", "delta_h_relative_to_the_lowest_isomer_listed_ev": 1.288}
{"isomer": "CN(C)c1cccc(Cc2ccco2)c1", "delta_h_relative_to_the_lowest_isomer_listed_ev": 1.275}
{"isomer": "CC(=O)NC1=CCC[C@H]1c1ccccc1", "delta_h_relative_to_the_lowest_isomer_listed_ev": 0.000}

**C8H7ClS (±0.009 eV)**

{"isomer": "Sc1cccc(/C=C\\Cl)c1", "delta_h_relative_to_the_lowest_isomer_listed_ev": 0.034}
{"isomer": "Sc1cccc(/C=C/Cl)c1", "delta_h_relative_to_the_lowest_isomer_listed_ev": 0.000}

**C12H19N3O5 (±0.013 eV)**

{"isomer": "CC[C@](O)(c1onnc1/C(C)=N\\O)[C@@H](C)CC(=O)OC", "delta_h_relative_to_the_lowest_isomer_listed_ev": 0.168}
{"isomer": "CC[C@](O)(c1onnc1/C(C)=N\\O)[C@H](C)CC(=O)OC", "delta_h_relative_to_the_lowest_isomer_listed_ev": 0.156}
{"isomer": "CC[C@](O)(c1onnc1/C(C)=N/O)[C@@H](C)CC(=O)OC", "delta_h_relative_to_the_lowest_isomer_listed_ev": 0.030}
{"isomer": "CC[C@](O)(c1onnc1/C(C)=N/O)[C@H](C)CC(=O)OC", "delta_h_relative_to_the_lowest_isomer_listed_ev": 0.000}

**C12H15NS3 (±0.011 eV)**

{"isomer": "c1ccc(S[C@H]2C[C@@H]3CSCS[C@H]3N2)cc1", "delta_h_relative_to_the_lowest_isomer_listed_ev": 0.081}
{"isomer": "c1ccc(S[C@H]2C[C@@H]3CSCS[C@@H]3N2)cc1", "delta_h_relative_to_the_lowest_isomer_listed_ev": 0.019}
{"isomer": "c1ccc(S[C@H]2C[C@H]3CSCS[C@H]3N2)cc1", "delta_h_relative_to_the_lowest_isomer_listed_ev": 0.005}
{"isomer": "c1ccc(S[C@H]2C[C@H]3CSCS[C@@H]3N2)cc1", "delta_h_relative_to_the_lowest_isomer_listed_ev": 0.000}

**C8H14O4 (±0.01 eV)**

{"isomer": "COC(=O)[C@H]1CC[C@@H](O)CCO1", "delta_h_relative_to_the_lowest_isomer_listed_ev": 0.083}
{"isomer": "COC(=O)[C@H]1CC[C@H](O)CCO1", "delta_h_relative_to_the_lowest_isomer_listed_ev": 0.000}

**C18H31N3Si (±0.014 eV)**

{"isomer": "CN(c1ccncc1)[C@H]1N[C@H]([Si](C)(C)C)C[C@H]2CCCC[C@H]21", "delta_h_relative_to_the_lowest_isomer_listed_ev": 0.097}
{"isomer": "CN(c1ccncc1)[C@H]1N[C@H]([Si](C)(C)C)C[C@@H]2CCCC[C@@H]21", "delta_h_relative_to_the_lowest_isomer_listed_ev": 0.022}
{"isomer": "CN(c1ccncc1)[C@H]1N[C@H]([Si](C)(C)C)C[C@H]2CCCC[C@@H]21", "delta_h_relative_to_the_lowest_isomer_listed_ev": 0.020}
{"isomer": "CN(c1ccncc1)[C@H]1N[C@H]([Si](C)(C)C)C[C@@H]2CCCC[C@H]21", "delta_h_relative_to_the_lowest_isomer_listed_ev": 0.000}